Geometry and vibrations of CP(C)[C@@H]1CCC[C@@H]2C[C@@H]3SNC[C@@]3(C(=O)O)[C@H]2C1, C14H24NO2PS, computed (isolated molecules, Å, at the energy minimum):

43
CP(C)[C@@H]1CCC[C@@H]2C[C@@H]3SNC[C@@]3(C(=O)O)[C@H]2C1
C -3.0562 3.4315 -0.0636
P -1.2368 3.1790 0.0231
C -0.8755 3.3338 -1.7745
C -1.1726 1.3334 0.1896
C -1.6166 0.9155 1.6044
C -2.2765 -0.4695 1.6831
C -1.3758 -1.6880 1.4673
C -0.5055 -1.5570 0.2290
C 0.2130 -2.8406 -0.2449
C 1.3317 -2.1926 -1.0357
S 2.7733 -3.0124 -1.7267
N 3.7488 -1.5346 -1.5159
C 2.9192 -0.4327 -0.9461
C 1.9057 -1.1446 -0.0670
C 2.5966 -1.8093 1.1515
O 1.9842 -2.0863 2.1506
O 3.9104 -2.0342 1.0822
C 0.6025 -0.4761 0.4331
C 0.2363 0.8498 -0.2148
H -3.5100 3.2921 0.9161
H -3.5268 2.7507 -0.7756
H -3.2532 4.4571 -0.3750
H -1.4785 2.6434 -2.3686
H 0.1791 3.1459 -1.9690
H -1.0948 4.3530 -2.0916
H -1.9009 0.9259 -0.5216
H -2.3563 1.6351 1.9634
H -0.7770 0.9899 2.2992
H -2.7596 -0.5654 2.6575
H -3.0798 -0.4913 0.9396
H -2.0089 -2.5756 1.3882
H -0.7206 -1.8390 2.3280
H -1.1387 -1.2335 -0.6053
H -0.4362 -3.4710 -0.8498
H 0.5971 -3.4199 0.5934
H 0.8642 -1.6236 -1.8456
H 4.1135 -1.2693 -2.4211
H 3.5828 0.2349 -0.3966
H 2.4037 0.1348 -1.7218
H 4.2274 -1.9012 0.1631
H 0.7154 -0.3110 1.5010
H 0.2731 0.7693 -1.3049
H 0.9787 1.6034 0.0720

Vibrational wavenumbers, cm⁻¹: 42, 50, 76, 84, 99, 131, 163, 168, 186, 201, 206, 226, 238, 256, 265, 272, 295, 303, 320, 337, 370, 385, 423, 436, 464, 479, 500, 520, 548, 622, 642, 678, 694, 724, 737, 760, 781, 796, 821, 830, 851, 867, 870, 880, 891, 894, 921, 931, 947, 962, 964, 991, 1018, 1037, 1052, 1063, 1073, 1107, 1118, 1124, 1132, 1151, 1170, 1172, 1207, 1219, 1233, 1237, 1241, 1256, 1279, 1281, 1302, 1312, 1320, 1328, 1330, 1341, 1352, 1362, 1370, 1377, 1378, 1394, 1397, 1402, 1409, 1464, 1466, 1469, 1475, 1482, 1490, 1492, 1498, 1505, 1508, 1522, 1802, 2990, 2996, 3000, 3011, 3012, 3018, 3022, 3029, 3032, 3045, 3049, 3064, 3071, 3073, 3082, 3102, 3107, 3110, 3114, 3127, 3129, 3129, 3400, 3540
Zero-point energy: 975 kJ/mol
Entropy at 298.15 K (vibrations below 60 cm^-1 counted as 60): 581.4 J/(mol K)
Rotational constants (GHz): 0.566, 0.193, 0.170